Conformers, computed (isolated molecules, atoms numbered as in the SMILES, hydrogens last, from a machine-learned potential, ±0.1 kcal/mol)

CO[C@@](O)(COC(F)(F)F)c1ccc(C#N)cc1:

| conformer | shape | energy above the lowest (kcal/mol) |
| --- | --- | --- |
| 1 | C1-O2-C3-O4 55°; O2-C3-O4-H22 68°; O2-C3-C5-O6 -70°; C3-C5-O6-C7 174°; C5-O6-C7-F8 178°; hydrogen bond O4-H···O6 2.18 Å | 0.00 |
| 2 | C1-O2-C3-O4 57°; O2-C3-O4-H22 66°; O2-C3-C5-O6 -71°; C3-C5-O6-C7 136°; C5-O6-C7-F8 -61°; hydrogen bond O4-H···O6 2.20 Å | 0.28 |
| 3 | C1-O2-C3-O4 59°; O2-C3-O4-H22 63°; O2-C3-C5-O6 -179°; C3-C5-O6-C7 -170°; C5-O6-C7-F8 -179° | 1.47 |
| 4 | C1-O2-C3-O4 53°; O2-C3-O4-H22 -90°; O2-C3-C5-O6 174°; C3-C5-O6-C7 -178°; C5-O6-C7-F8 -60° | 2.87 |
| 5 | C1-O2-C3-O4 -58°; O2-C3-O4-H22 90°; O2-C3-C5-O6 -81°; C3-C5-O6-C7 -169°; C5-O6-C7-F8 61°; hydrogen bond O4-H···O6 2.10 Å | 3.51 |

CP(C)c1ccc(-c2ccc(Cl)cc2)o1:

| conformer | shape | energy above the lowest (kcal/mol) |
| --- | --- | --- |
| 1 | C1-P2-C4-C5 -130°; C6-C7-C8-C9 180° | 0.00 |
| 2 | C1-P2-C4-C5 107°; C6-C7-C8-C9 -177° | 1.27 |
| 3 | C1-P2-C4-C5 50°; C6-C7-C8-C9 0° | 2.17 |